Bond dissociation enthalpies of CS(=O)(=O)CNC(=O)NCC(=O)O, calculated (gas phase, 298.15 K, machine-learned potential, ±0.6 kcal/mol):

bond,radicals formed,bond dissociation enthalpy (kcal/mol)
C-S,[CH3] + O=C(O)CNC(=O)NC[S](=O)=O,71.7
C-S,C[S](=O)=O + [CH2]NC(=O)NCC(=O)O,67.2
C-N,[CH2]S(C)(=O)=O + [NH]C(=O)NCC(=O)O,95.7
C-N,CS(=O)(=O)C[NH] + O=[C]NCC(=O)O,97.2
C-N,CS(=O)(=O)CN[C]=O + [NH]CC(=O)O,97.2
C-N,CS(=O)(=O)CNC([NH])=O + [CH2]C(=O)O,88.6
C-C,[CH2]NC(=O)NCS(C)(=O)=O + O=[C]O,86.9
C-O,CS(=O)(=O)CNC(=O)NC[C]=O + [OH],110.4
C-H,[CH2]S(=O)(=O)CNC(=O)NCC(=O)O + [H],104.2
C-H,CS(=O)(=O)[CH]NC(=O)NCC(=O)O + [H],93.4
N-H,CS(=O)(=O)C[N]C(=O)NCC(=O)O + [H],106.2
N-H,CS(=O)(=O)CNC(=O)[N]CC(=O)O + [H],105.9
C-H,CS(=O)(=O)CNC(=O)N[CH]C(=O)O + [H],84.0
O-H,CS(=O)(=O)CNC(=O)NCC([O])=O + [H],110.7